# Bond lengths and angles of C#CCCC(=N)OCCl (calculated, gas phase, atoms numbered as in the SMILES, hydrogens last)

| bond | length (Å) |
| --- | --- |
| C1#C2 | 1.205 |
| C2-C3 | 1.461 |
| C3-C4 | 1.534 |
| C4-C5 | 1.500 |
| C5=N6 | 1.267 |
| C5-O7 | 1.354 |
| O7-C8 | 1.413 |
| C8-Cl9 | 1.763 |

| angle | value (degrees) |
| --- | --- |
| C1-C2-C3 | 177.8 |
| C2-C3-C4 | 111.9 |
| C3-C4-C5 | 112.1 |
| C4-C5-N6 | 129.2 |
| C4-C5-O7 | 110.3 |
| N6-C5-O7 | 120.4 |
| C5-O7-C8 | 114.3 |
| O7-C8-Cl9 | 106.9 |